## Bond strengths, calculated (gas phase, 298.15 K, some bonds left out, from a machine-learned potential, ±0.02 eV)

### CC(=O)c1cc(C)cc(-c2ccccc2)c1

{"bond": "C-C", "radicals_formed": "CC(=O)c1c[c]cc(C)c1 + phenyl radical ([c]1ccccc1)", "bond_dissociation_enthalpy_ev": 5.123}
{"bond": "C-H", "radicals_formed": "CC(=O)c1cc(C)cc(-c2cc[c]cc2)c1 + hydrogen atom ([H])", "bond_dissociation_enthalpy_ev": 4.901}
{"bond": "C-H", "radicals_formed": "CC(=O)c1cc(C)cc(-c2c[c]ccc2)c1 + hydrogen atom ([H])", "bond_dissociation_enthalpy_ev": 4.885}
{"bond": "C-H", "radicals_formed": "CC(=O)c1cc(C)[c]c(-c2ccccc2)c1 + hydrogen atom ([H])", "bond_dissociation_enthalpy_ev": 4.878}
{"bond": "C-H", "radicals_formed": "CC(=O)c1cc(C)cc(-c2[c]cccc2)c1 + hydrogen atom ([H])", "bond_dissociation_enthalpy_ev": 4.876}
{"bond": "C-H", "radicals_formed": "CC(=O)c1[c]c(C)cc(-c2ccccc2)c1 + hydrogen atom ([H])", "bond_dissociation_enthalpy_ev": 4.862}
{"bond": "C-H", "radicals_formed": "CC(=O)c1[c]c(-c2ccccc2)cc(C)c1 + hydrogen atom ([H])", "bond_dissociation_enthalpy_ev": 4.855}
{"bond": "C-C", "radicals_formed": "CC(=O)c1c[c]cc(-c2ccccc2)c1 + methyl radical ([CH3])", "bond_dissociation_enthalpy_ev": 4.487}
{"bond": "C-C", "radicals_formed": "acetyl radical (C[C]=O) + Cc1c[c]cc(-c2ccccc2)c1", "bond_dissociation_enthalpy_ev": 4.246}
{"bond": "C-H", "radicals_formed": "[CH2]C(=O)c1cc(C)cc(-c2ccccc2)c1 + hydrogen atom ([H])", "bond_dissociation_enthalpy_ev": 4.191}
{"bond": "C-H", "radicals_formed": "[CH2]c1cc(C(C)=O)cc(-c2ccccc2)c1 + hydrogen atom ([H])", "bond_dissociation_enthalpy_ev": 3.901}
{"bond": "C-C", "radicals_formed": "methyl radical ([CH3]) + Cc1cc([C]=O)cc(-c2ccccc2)c1", "bond_dissociation_enthalpy_ev": 3.682}

### CS(=O)N1C=CCC1

{"bond": "C-H", "radicals_formed": "CS(=O)N1C=[C]CC1 + hydrogen atom ([H])", "bond_dissociation_enthalpy_ev": 5.241}
{"bond": "C-H", "radicals_formed": "CS(=O)N1[C]=CCC1 + hydrogen atom ([H])", "bond_dissociation_enthalpy_ev": 5.046}
{"bond": "C-H", "radicals_formed": "[CH2]S(=O)N1C=CCC1 + hydrogen atom ([H])", "bond_dissociation_enthalpy_ev": 4.418}
{"bond": "C-H", "radicals_formed": "CS(=O)N1[CH]CC=C1 + hydrogen atom ([H])", "bond_dissociation_enthalpy_ev": 4.122}
{"bond": "C-H", "radicals_formed": "CS(=O)N1C=C[CH]C1 + hydrogen atom ([H])", "bond_dissociation_enthalpy_ev": 3.575}
{"bond": "C-S", "radicals_formed": "methyl radical ([CH3]) + O=[S]N1C=CCC1", "bond_dissociation_enthalpy_ev": 2.425}
{"bond": "N-S", "radicals_formed": "C[S]=O + C1=C[N]CC1", "bond_dissociation_enthalpy_ev": 1.592}

### OCC1CCN(F)C1

{"bond": "O-H", "radicals_formed": "[O]CC1CCN(F)C1 + hydrogen atom ([H])", "bond_dissociation_enthalpy_ev": 4.556}
{"bond": "C-H", "radicals_formed": "OCC1[CH]CN(F)C1 + hydrogen atom ([H])", "bond_dissociation_enthalpy_ev": 4.298}
{"bond": "C-H", "radicals_formed": "OC[C]1CCN(F)C1 + hydrogen atom ([H])", "bond_dissociation_enthalpy_ev": 4.238}
{"bond": "C-O", "radicals_formed": "hydroxyl radical ([OH]) + [CH2]C1CCN(F)C1", "bond_dissociation_enthalpy_ev": 4.116}
{"bond": "C-H", "radicals_formed": "O[CH]C1CCN(F)C1 + hydrogen atom ([H])", "bond_dissociation_enthalpy_ev": 4.056}
{"bond": "C-C", "radicals_formed": "[CH2]O + FN1C[CH]CC1", "bond_dissociation_enthalpy_ev": 3.692}
{"bond": "F-N", "radicals_formed": "OCC1CC[N]C1 + fluorine atom ([F])", "bond_dissociation_enthalpy_ev": 3.035}

### COC1CC(C)OC1=O

{"bond": "C-H", "radicals_formed": "[CH2]C1CC(OC)C(=O)O1 + hydrogen atom ([H])", "bond_dissociation_enthalpy_ev": 4.469}
{"bond": "C-H", "radicals_formed": "COC1[CH]C(C)OC1=O + hydrogen atom ([H])", "bond_dissociation_enthalpy_ev": 4.377}
{"bond": "C-H", "radicals_formed": "[CH2]OC1CC(C)OC1=O + hydrogen atom ([H])", "bond_dissociation_enthalpy_ev": 4.222}
{"bond": "C-H", "radicals_formed": "COC1C[C](C)OC1=O + hydrogen atom ([H])", "bond_dissociation_enthalpy_ev": 4.178}
{"bond": "C-C", "radicals_formed": "COC1C[CH]OC1=O + methyl radical ([CH3])", "bond_dissociation_enthalpy_ev": 3.935}
{"bond": "C-H", "radicals_formed": "CO[C]1CC(C)OC1=O + hydrogen atom ([H])", "bond_dissociation_enthalpy_ev": 3.751}
{"bond": "C-O", "radicals_formed": "methyl radical ([CH3]) + CC1CC([O])C(=O)O1", "bond_dissociation_enthalpy_ev": 3.681}
{"bond": "C-O", "radicals_formed": "methoxy radical (C[O]) + CC1C[CH]C(=O)O1", "bond_dissociation_enthalpy_ev": 3.457}

### CC(=O)Nc1cnsn1

{"bond": "C-H", "radicals_formed": "CC(=O)Nc1[c]nsn1 + hydrogen atom ([H])", "bond_dissociation_enthalpy_ev": 4.972}
{"bond": "C-N", "radicals_formed": "CC([NH])=O + [c]1cnsn1", "bond_dissociation_enthalpy_ev": 4.920}
{"bond": "N-H", "radicals_formed": "CC(=O)[N]c1cnsn1 + hydrogen atom ([H])", "bond_dissociation_enthalpy_ev": 4.378}
{"bond": "C-H", "radicals_formed": "[CH2]C(=O)Nc1cnsn1 + hydrogen atom ([H])", "bond_dissociation_enthalpy_ev": 4.251}
{"bond": "C-C", "radicals_formed": "methyl radical ([CH3]) + O=[C]Nc1cnsn1", "bond_dissociation_enthalpy_ev": 3.900}
{"bond": "C-N", "radicals_formed": "acetyl radical (C[C]=O) + [NH]c1cnsn1", "bond_dissociation_enthalpy_ev": 3.707}

### CC(CCC(F)(F)F)C(=O)N=[N+]=[N-]

{"bond": "C-F", "radicals_formed": "CC(CC[C](F)F)C(=O)N=[N+]=[N-] + fluorine atom ([F])", "bond_dissociation_enthalpy_ev": 5.524}
{"bond": "C-H", "radicals_formed": "[CH2]C(CCC(F)(F)F)C(=O)N=[N+]=[N-] + hydrogen atom ([H])", "bond_dissociation_enthalpy_ev": 4.433}
{"bond": "C-H", "radicals_formed": "CC(C[CH]C(F)(F)F)C(=O)N=[N+]=[N-] + hydrogen atom ([H])", "bond_dissociation_enthalpy_ev": 4.411}
{"bond": "C-C", "radicals_formed": "[CH2]CC(C)C(=O)N=[N+]=[N-] + F[C](F)F", "bond_dissociation_enthalpy_ev": 4.401}
{"bond": "C-H", "radicals_formed": "CC([CH]CC(F)(F)F)C(=O)N=[N+]=[N-] + hydrogen atom ([H])", "bond_dissociation_enthalpy_ev": 4.361}
{"bond": "C-C", "radicals_formed": "[CH2]C(C)C(=O)N=[N+]=[N-] + [CH2]C(F)(F)F", "bond_dissociation_enthalpy_ev": 4.045}
{"bond": "C-H", "radicals_formed": "C[C](CCC(F)(F)F)C(=O)N=[N+]=[N-] + hydrogen atom ([H])", "bond_dissociation_enthalpy_ev": 3.890}
{"bond": "C-C", "radicals_formed": "C[CH]CCC(F)(F)F + [N-]=[N+]=N[C]=O", "bond_dissociation_enthalpy_ev": 3.837}
{"bond": "C-C", "radicals_formed": "methyl radical ([CH3]) + [N-]=[N+]=NC(=O)[CH]CCC(F)(F)F", "bond_dissociation_enthalpy_ev": 3.590}
{"bond": "C-C", "radicals_formed": "C[CH]C(=O)N=[N+]=[N-] + [CH2]CC(F)(F)F", "bond_dissociation_enthalpy_ev": 3.530}
{"bond": "C-N", "radicals_formed": "CC([C]=O)CCC(F)(F)F + [N]=[N+]=[N-]", "bond_dissociation_enthalpy_ev": 3.420}